Computed bonds broken and formed (gas phase, 298.15 K, bond dissociation enthalpies in kJ/mol, ±2 kJ/mol)

CS(=O)(=O)NCC(=O)O + F → CS(=O)(=O)NCF + O=CO: ΔH 52.0 kJ/mol
  broken: C-C in CS(=O)(=O)NCC(=O)O 364.9, F-H in F 570.3
  formed: C-F in CS(=O)(=O)NCF 471.6, C-H in O=CO 411.6

O=Cc1ccc(O)nn1 + F → O=CF + Oc1cccnn1: ΔH 10.0 kJ/mol
  broken: C-C in O=Cc1ccc(O)nn1 403.4, F-H in F 570.3
  formed: C-F in O=CF 504.0, C-H in Oc1cccnn1 459.7